**Bond dissociation enthalpies, computed (isolated molecules, 298.15 K, some bonds left out, machine-learned potential, ±0.5 kcal/mol)**

CC(=O)OC1CCCC(Cl)O1

bond: radicals formed; bond dissociation enthalpy (kcal/mol)
- C-Cl: CC(=O)OC1CCC[CH]O1 + chlorine atom ([Cl]); 84.5
- C-O: CC([O])=O + ClC1CCC[CH]O1; 90.6
- C-C: methyl radical ([CH3]) + O=[C]OC1CCCC(Cl)O1; 94.5
- C-O: acetyl radical (C[C]=O) + [O]C1CCCC(Cl)O1; 96.3
- C-H: CC(=O)OC1CCC[C](Cl)O1 + hydrogen atom ([H]); 96.8
- C-H: CC(=O)O[C]1CCCC(Cl)O1 + hydrogen atom ([H]); 98.8
- C-H: [CH2]C(=O)OC1CCCC(Cl)O1 + hydrogen atom ([H]); 99.1
- C-H: CC(=O)OC1C[CH]CC(Cl)O1 + hydrogen atom ([H]); 99.9
- C-H: CC(=O)OC1[CH]CCC(Cl)O1 + hydrogen atom ([H]); 101.6

CC(=O)OC1CCCC(N)O1

- C-O: CC([O])=O + NC1CCC[CH]O1; 90.9
- C-N: CC(=O)OC1CCC[CH]O1 + amino radical ([NH2]); 91.5
- C-C: methyl radical ([CH3]) + NC1CCCC(O[C]=O)O1; 93.1
- C-H: CC(=O)OC1CCC[C](N)O1 + hydrogen atom ([H]); 95.1
- C-O: acetyl radical (C[C]=O) + NC1CCCC([O])O1; 97.7
- C-H: CC(=O)O[C]1CCCC(N)O1 + hydrogen atom ([H]); 97.9
- C-H: [CH2]C(=O)OC1CCCC(N)O1 + hydrogen atom ([H]); 98.5
- C-H: CC(=O)OC1C[CH]CC(N)O1 + hydrogen atom ([H]); 99.3
- C-H: CC(=O)OC1[CH]CCC(N)O1 + hydrogen atom ([H]); 100.4
- C-H: CC(=O)OC1CC[CH]C(N)O1 + hydrogen atom ([H]); 100.8
- N-H: CC(=O)OC1CCCC([NH])O1 + hydrogen atom ([H]); 102.8